Computed electron affinities of radicals (gas phase, 298.15 K, ±2 kJ/mol)

radical                   anion                      electron affinity (kJ/mol)
CC(C)(C)COC(=O)[CH]C1CC1  CC(C)(C)COC(=O)[CH-]C1CC1  151.9